## Proton affinities, calculated (gas phase, 298.15 K, ±0.5 kcal/mol)

### NCCc1cccc(C(N)=O)c1

{"ion_formed": "NC(=O)c1cccc(CC[NH3+])c1", "atom": "N", "proton_affinity_kcal_per_mol": 224.7}
{"ion_formed": "NCCc1cccc(C(N)=[OH+])c1", "atom": "O", "proton_affinity_kcal_per_mol": 218.5}

### C=CC(OC=CC1CO1)C(F)(F)F

{"ion_formed": "C=CC(OC=CC1C[OH+]1)C(F)(F)F", "atom": "O", "proton_affinity_kcal_per_mol": 202.4}

### CC(C)C1=CCCC1c1ccncc1

{"ion_formed": "CC(C)C1=CCCC1c1cc[nH+]cc1", "atom": "N", "proton_affinity_kcal_per_mol": 229.7}

### CNc1cnsn1

{"ion_formed": "CNc1cns[nH+]1", "atom": "N", "proton_affinity_kcal_per_mol": 211.3}
{"ion_formed": "CNc1c[nH+]sn1", "atom": "N", "proton_affinity_kcal_per_mol": 206.4}
{"ion_formed": "C[NH2+]c1cnsn1", "atom": "N", "proton_affinity_kcal_per_mol": 203.1}

### Cc1cccc(OCBr)c1

{"ion_formed": "Cc1cccc([OH+]CBr)c1", "atom": "O", "proton_affinity_kcal_per_mol": 182.0}

### N#Cc1ccnc(S)n1

{"ion_formed": "N#Cc1cc[nH+]c(S)n1", "atom": "N", "proton_affinity_kcal_per_mol": 202.7}
{"ion_formed": "N#Cc1ccnc(S)[nH+]1", "atom": "N", "proton_affinity_kcal_per_mol": 201.0}
{"ion_formed": "[NH+]#Cc1ccnc(S)n1", "atom": "N", "proton_affinity_kcal_per_mol": 183.5}
{"ion_formed": "N#Cc1ccnc([SH2+])n1", "atom": "S", "proton_affinity_kcal_per_mol": 174.4}